# Effects of one substituent, calculated (isolated molecules, 298.15 K, machine-learned potential, ±0.5 kcal/mol)

## Bond dissociation enthalpy

substituent	molecule	product	bond dissociation enthalpy (kcal/mol)
2-thienyl	CSCCC(Br)c1cccs1	CSCC[C](Br)c1cccs1 + [H]	85.4
4-nitrophenyl	CSCCC(Br)c1ccc([N+](=O)[O-])cc1	CSCC[C](Br)c1ccc([N+](=O)[O-])cc1 + [H]	87.5
4-fluorophenyl	CSCCC(Br)c1ccc(F)cc1	CSCC[C](Br)c1ccc(F)cc1 + [H]	88.7
benzyl	CSCCC(Br)Cc1ccccc1	CSCC[C](Br)Cc1ccccc1 + [H]	96.6
methyl	CSCCC(C)Br	CSCC[C](C)Br + [H]	97.9
H	CSCCCBr	CSCC[CH]Br + [H]	99.1

substituent	molecule	product	bond dissociation enthalpy (kcal/mol)
acetamido	CC(=O)NCCCCCN	CC(=O)NCC[CH]CCN + [H]	95.1
dimethylamino	CN(C)CCCCCN	CN(C)CC[CH]CCN + [H]	96.7
carboxy	NCCCCCC(=O)O	NCC[CH]CCC(=O)O + [H]	97.6
vinyl	C=CCCCCCN	C=CCC[CH]CCN + [H]	97.9
amino	NCCCCCN	NCC[CH]CCN + [H]	98.5
cyclopropyl	NCCCCCC1CC1	NCC[CH]CCC1CC1 + [H]	98.6
methyl	CCCCCCN	CCC[CH]CCN + [H]	98.6
bromo	NCCCCCBr	NCC[CH]CCBr + [H]	98.7
nitrooxy	NCCCCCO[N+](=O)[O-]	NCC[CH]CCO[N+](=O)[O-] + [H]	98.9
nitro	NCCCCC[N+](=O)[O-]	NCC[CH]CC[N+](=O)[O-] + [H]	98.9
cyano	N#CCCCCCN	N#CCC[CH]CCN + [H]	98.9
fluoro	NCCCCCF	NCC[CH]CCF + [H]	99.2

## Proton affinity

substituent	molecule	product	proton affinity (kcal/mol)
fluoro	OC(CF)CCl	[OH2+]C(CF)CCl	183.2
trifluoromethyl	OC(CCl)CC(F)(F)F	[OH2+]C(CCl)CC(F)(F)F	183.3
bromo	OC(CCl)CBr	[OH2+]C(CCl)CBr	185.7
H	CC(O)CCl	CC([OH2+])CCl	186.8
ethynyl	C#CCC(O)CCl	C#CCC([OH2+])CCl	189.6
ethyl	CCCC(O)CCl	CCCC([OH2+])CCl	190.1
isopropyl	CC(C)CC(O)CCl	CC(C)CC([OH2+])CCl	190.5
sulfooxy	O=S(=O)(O)OCC(O)CCl	O=S(=O)(O)OCC([OH2+])CCl	191.2
methylthio	CSCC(O)CCl	CSCC([OH2+])CCl	194.7
methoxy	COCC(O)CCl	COCC([OH2+])CCl	195.1
benzyl	OC(CCl)CCc1ccccc1	[OH2+]C(CCl)CCc1ccccc1	199.7
methylsulfonyloxy	CS(=O)(=O)OCC(O)CCl	CS(=O)(=O)OCC([OH2+])CCl	200.2